# Computed enthalpies of isomers (gas phase, 298.15 K, machine-learned potential, ±0.9 kJ/mol)

## C10H11Br

{"isomer": "Br/C=C\\CCc1ccccc1", "delta_h_relative_to_the_lowest_isomer_listed_kj_per_mol": 0.0}
{"isomer": "Br/C=C/CCc1ccccc1", "delta_h_relative_to_the_lowest_isomer_listed_kj_per_mol": 2.0}

## C6H11F3O3

{"isomer": "OCCC[C@H](O)[C@@H](O)C(F)(F)F", "delta_h_relative_to_the_lowest_isomer_listed_kj_per_mol": 0.0}
{"isomer": "OCCC[C@H](O)[C@H](O)C(F)(F)F", "delta_h_relative_to_the_lowest_isomer_listed_kj_per_mol": 6.1}